**Bonds broken and formed (calculated, isolated molecules, 298.15 K, bond dissociation enthalpies in kJ/mol, machine-learned potential, ±2 kJ/mol)**

C#CCNC(=O)OCC=O + chloromethane (CCl) -> methane (C) + C#CCNC(=O)OC(Cl)C=O: ΔH -13 kJ/mol
  broken: H-C in C#CCNC(=O)OCC=O 367, C-Cl in chloromethane (CCl) 350
  formed: H-C in methane (C) 438, C-Cl in C#CCNC(=O)OC(Cl)C=O 292

C#CCC(C)(O)OC + chloromethane (CCl) -> ethylacetylene (C#CCC) + COC(C)(O)Cl: ΔH -12 kJ/mol
  broken: C-C in C#CCC(C)(O)OC 323, C-Cl in chloromethane (CCl) 350
  formed: C-C in ethylacetylene (C#CCC) 330, C-Cl in COC(C)(O)Cl 355

CC(=O)OC1OC1Br + chlorine (ClCl) -> hydrogen chloride (Cl) + CC(=O)OC1(Cl)OC1Br: ΔH -111 kJ/mol
  broken: H-C in CC(=O)OC1OC1Br 443, Cl-Cl in chlorine (ClCl) 242
  formed: H-Cl in hydrogen chloride (Cl) 431, C-Cl in CC(=O)OC1(Cl)OC1Br 365

O=C(O)c1csc(Cc2ccccc2)n1 + bromine (BrBr) -> BrCc1ccccc1 + O=C(O)c1csc(Br)n1: ΔH 10 kJ/mol
  broken: C-C in O=C(O)c1csc(Cc2ccccc2)n1 394, Br-Br in bromine (BrBr) 192
  formed: C-Br in BrCc1ccccc1 245, C-Br in O=C(O)c1csc(Br)n1 331